One bond to hydrogen stretched or pressed, calculated positions (Å) and forces (eV/Å, ±0.009). Atoms in the order of the SMILES, hydrogens last

molecule,bond,relaxed length (Å),length (Å),"force on H, away from its neighbour (eV/Å)",energy above the relaxed shape (eV)
OCCc1cnc[nH]1,C3–H13,1.093,1.202,-2.559,0.154

**OCCc1cnc[nH]1**

atom,x (Å),y (Å),z (Å),Fx (eV/Å),Fy (eV/Å),Fz (eV/Å)
O1,-0.236,1.476,-1.642,0.007,-0.010,-0.007
C2,-0.894,0.208,-1.652,-0.068,0.110,0.055
C3,-1.248,-0.135,-0.218,-1.248,1.651,0.844
C4,-0.059,-0.359,0.649,-0.080,0.120,-0.025
C5,0.297,-1.382,1.486,-0.009,-0.018,0.010
N6,1.503,-1.121,2.099,0.001,0.011,-0.009
C7,1.871,0.048,1.633,0.007,0.020,-0.017
N8,0.962,0.556,0.760,0.013,-0.053,0.046
H9,0.011,1.699,-2.540,0.000,-0.002,-0.010
H10,-1.802,0.263,-2.256,0.004,-0.006,0.006
H11,-0.237,-0.559,-2.070,0.003,-0.003,0.028
H12,-1.852,-1.042,-0.211,-0.055,0.066,0.033
H13,-1.932,0.751,0.219,1.451,-1.887,-0.940
H14,-0.251,-2.286,1.684,-0.007,-0.013,0.008
H15,2.777,0.569,1.889,-0.016,-0.015,-0.002
H16,1.027,1.394,0.209,-0.001,0.029,-0.022